**Computed acidities (gas phase, 298.15 K, ±0.5 kcal/mol)**

CN(C)CC(=O)NCCl

ion formed: atom, deprotonation enthalpy (kcal/mol)
CN(C)CC(=O)[N-]CCl: N, 351.6

CN(C)CC(=O)NCF

CN(C)CC(=O)[N-]CF: N, 354.1
CN(C)[CH-]C(=O)NCF: C, 368.0

CN(C)CC(=O)NCO

CN(C)CC(=O)[N-]CO: N, 353.8
CN(C)CC(=O)NC[O-]: O, 364.6
CN(C)[CH-]C(=O)NCO: C, 368.1

CN(C)CC(=O)NCS

CN(C)CC(=O)NC[S-]: S, 345.6
CN(C)CC(=O)[N-]CS: N, 352.3
CN(C)[CH-]C(=O)NCS: C, 368.3